# Calculated bond strengths (gas phase, 298.15 K, machine-learned potential, ±1.9 kJ/mol)

## CC(O)C(O)C=O

bond,radicals formed,bond dissociation enthalpy (kJ/mol)
C-C,C[CH]O + O=C[CH]O,289
C-H,CC(O)[C](O)C=O + [H],337
C-C,CC(O)[CH]O + [CH]=O,344
C-C,[CH3] + O=CC(O)[CH]O,364
C-O,CC(O)[CH]C=O + [OH],373
C-H,CC(O)C(O)[C]=O + [H],386
C-H,C[C](O)C(O)C=O + [H],392
C-O,C[CH]C(O)C=O + [OH],407
C-H,[CH2]C(O)C(O)C=O + [H],428
O-H,CC([O])C(O)C=O + [H],450
O-H,CC(O)C([O])C=O + [H],455

## CC(O)C(O)CC#N

bond,radicals formed,bond dissociation enthalpy (kJ/mol)
C-C,CC(O)[CH]O + [CH2]C#N,342
C-C,C[CH]O + N#CC[CH]O,362
C-C,[CH3] + N#CCC(O)[CH]O,370
C-H,C[C](O)C(O)CC#N + [H],395
C-H,CC(O)C(O)[CH]C#N + [H],396
C-H,CC(O)[C](O)CC#N + [H],398
C-O,C[CH]C(O)CC#N + [OH],408
C-O,CC(O)[CH]CC#N + [OH],413
C-H,[CH2]C(O)C(O)CC#N + [H],432
O-H,CC([O])C(O)CC#N + [H],449
O-H,CC(O)C([O])CC#N + [H],452
C-C,[CH2]C(O)C(C)O + [C]#N,510

## CC(O)C(O)CCO

bond,radicals formed,bond dissociation enthalpy (kJ/mol)
C-C,C[CH]O + O[CH]CCO,350
C-C,[CH3] + O[CH]C(O)CCO,360
C-C,[CH2]C(O)C(C)O + [CH2]O,371
C-C,CC(O)[CH]O + [CH2]CO,374
C-H,C[C](O)C(O)CCO + [H],389
C-H,CC(O)[C](O)CCO + [H],392
C-H,CC(O)C(O)C[CH]O + [H],396
C-O,[CH2]CC(O)C(C)O + [OH],403
C-O,C[CH]C(O)CCO + [OH],407
C-O,CC(O)[CH]CCO + [OH],409
C-H,CC(O)C(O)[CH]CO + [H],417
C-H,[CH2]C(O)C(O)CCO + [H],426
O-H,CC(O)C(O)CC[O] + [H],443
O-H,CC([O])C(O)CCO + [H],447
O-H,CC(O)C([O])CCO + [H],451

## CC(O)C(O)CF

bond,radicals formed,bond dissociation enthalpy (kJ/mol)
C-C,C[CH]O + O[CH]CF,354
C-C,[CH3] + O[CH]C(O)CF,364
C-C,CC(O)[CH]O + [CH2]F,377
C-H,C[C](O)C(O)CF + [H],392
C-H,CC(O)[C](O)CF + [H],395
C-O,C[CH]C(O)CF + [OH],407
C-O,CC(O)[CH]CF + [OH],412
C-H,CC(O)C(O)[CH]F + [H],424
C-H,[CH2]C(O)C(O)CF + [H],428
O-H,CC([O])C(O)CF + [H],450
O-H,CC(O)C([O])CF + [H],454
C-F,[CH2]C(O)C(C)O + [F],475